## Computed conformers (gas phase, atoms numbered as in the SMILES, hydrogens last, ±0.4 kJ/mol)

### C[C@H]1CC[C@H]1[C@@H]1CO1

conformer,shape,relative energy (kJ/mol)
1,C4-C5-C6-C7 -105°,0.00
2,C4-C5-C6-C7 16°,1.88
3,C4-C5-C6-C7 21°,3.87
4,C4-C5-C6-C7 143°,7.38
5,C4-C5-C6-C7 146°,8.70

### C[C@H]1CC[C@@H]1[C@@H]1CO1

conformer,shape,relative energy (kJ/mol)
1,C4-C5-C6-C7 29°,0.00
2,C4-C5-C6-C7 157°,3.09
3,C4-C5-C6-C7 -84°,5.35
4,C4-C5-C6-C7 42°,6.41
5,C4-C5-C6-C7 -82°,8.59

### ClCCO/C=C/Cc1ccccc1

conformer,shape,relative energy (kJ/mol)
1,Cl1-C2-C3-O4 180°; C2-C3-O4-C5 -179°; C3-O4-C5-C6 0°; C5-C6-C7-C8 120°; C6-C7-C8-C9 100°,0.00
2,Cl1-C2-C3-O4 180°; C2-C3-O4-C5 -180°; C3-O4-C5-C6 0°; C5-C6-C7-C8 0°; C6-C7-C8-C9 -89°,0.50
3,Cl1-C2-C3-O4 -177°; C2-C3-O4-C5 81°; C3-O4-C5-C6 1°; C5-C6-C7-C8 118°; C6-C7-C8-C9 -76°,2.77
4,Cl1-C2-C3-O4 -70°; C2-C3-O4-C5 179°; C3-O4-C5-C6 0°; C5-C6-C7-C8 -2°; C6-C7-C8-C9 89°,3.31
5,Cl1-C2-C3-O4 177°; C2-C3-O4-C5 -81°; C3-O4-C5-C6 0°; C5-C6-C7-C8 119°; C6-C7-C8-C9 105°,3.61

### CC(=O)N[C@H]1CCCC[C@H](C(C)C)CC1

conformer,shape,relative energy (kJ/mol)
1,C1-C2-N4-C5 180°; C2-N4-C5-C6 153°; C9-C10-C11-C12 -55°,0.00
2,C1-C2-N4-C5 177°; C2-N4-C5-C6 158°; C9-C10-C11-C12 52°,6.41
3,C1-C2-N4-C5 179°; C2-N4-C5-C6 -53°; C9-C10-C11-C12 -55°,8.45
4,C1-C2-N4-C5 178°; C2-N4-C5-C6 157°; C9-C10-C11-C12 159°,8.75
5,C1-C2-N4-C5 179°; C2-N4-C5-C6 158°; C9-C10-C11-C12 61°,9.18